Calculated forces (kJ/mol/Å, ±0.9) and positions (Å), distorted molecules. Atoms in the order of the SMILES, hydrogens last

CN(C)CON=O

Energy above the relaxed shape: 386.2 kJ/mol

Forces:
C1 -54.2 -1252.6 1502.0
N2 -13.4 -93.8 11.6
C3 575.5 1076.9 472.9
C4 -270.2 -397.1 -69.9
O5 333.1 198.8 -130.9
N6 81.4 -343.2 -22.2
O7 -220.2 201.2 59.5
H8 158.4 10.9 -237.3
H9 293.1 -12.5 29.4
H10 -435.4 1132.4 -1132.0
H11 -250.9 -68.5 -55.4
H12 40.6 -129.6 -242.1
H13 -337.4 -618.5 -204.8
H14 82.9 224.2 107.9
H15 16.7 71.6 -88.5

Positions:
C1 -0.028 1.665 0.492
N2 -0.712 0.342 0.254
C3 -0.412 -0.849 1.174
C4 -0.480 -0.006 -1.070
O5 0.859 -0.282 -1.337
N6 1.208 -1.558 -1.292
O7 2.355 -1.860 -1.593
H8 -0.548 1.913 1.570
H9 0.965 1.525 0.651
H10 -0.244 2.256 -0.071
H11 0.786 -0.876 1.322
H12 -0.725 -0.420 2.271
H13 -0.856 -1.649 0.968
H14 -1.038 -1.024 -1.428
H15 -0.819 0.777 -1.695

OB(O)/N=C/C=C/c1ccc(Cl)cc1

Energy above the relaxed shape: 224.9 kJ/mol

Forces:
O1 -93.6 107.8 -55.8
B2 -175.8 36.1 94.2
O3 529.9 63.4 253.1
N4 -132.6 319.8 -43.7
C5 -232.8 -72.6 -334.4
C6 247.5 -577.7 -337.4
C7 -392.9 555.4 35.2
C8 396.2 -416.1 175.5
C9 -42.4 -19.0 -38.0
C10 -51.5 184.5 -67.4
C11 -59.5 -116.7 31.1
Cl12 20.8 -10.7 -14.5
C13 82.0 201.8 157.6
C14 -327.2 -85.2 -540.4
H15 29.5 -118.1 -30.4
H16 -256.2 -224.4 -283.9
H17 256.1 136.3 534.1
H18 40.8 95.2 228.7
H19 55.2 -82.7 -21.9
H20 25.4 -61.1 -4.0
H21 4.3 -10.3 26.7
H22 -25.8 -6.1 -49.1
H23 102.7 100.7 284.6

Positions:
O1 -0.770 4.747 1.435
B2 -1.720 4.232 0.573
O3 -3.025 4.922 0.471
N4 -1.509 2.897 -0.065
C5 -0.717 2.095 0.497
C6 -0.532 0.844 -0.040
C7 0.402 -0.137 0.473
C8 0.603 -1.391 -0.053
C9 0.240 -1.900 -1.286
C10 0.647 -3.190 -1.720
C11 1.501 -3.933 -0.959
Cl12 1.909 -5.524 -1.492
C13 1.857 -3.569 0.326
C14 1.546 -2.275 0.795
H15 -1.031 5.650 1.737
H16 -3.468 4.412 -0.112
H17 -0.324 2.190 1.373
H18 -0.950 0.569 -1.110
H19 0.745 0.218 1.451
H20 -0.390 -1.250 -1.905
H21 0.355 -3.509 -2.716
H22 2.499 -4.177 0.969
H23 1.884 -1.901 1.664

C=CCC=C=CC(F)F

Energy above the relaxed shape: 516.0 kJ/mol

Forces:
C1 858.8 921.6 -348.9
C2 -921.3 -1058.1 102.9
C3 -438.8 -511.4 -125.2
C4 20.2 -288.7 6.5
C5 -282.4 -378.3 -112.3
C6 237.4 361.7 43.0
C7 144.2 -109.6 -814.2
F8 1.5 -142.2 -22.9
F9 -131.0 95.4 36.7
H10 133.0 17.5 782.9
H11 -120.9 3.3 48.4
H12 83.0 90.5 -340.5
H13 315.7 259.8 -305.2
H14 45.6 248.8 122.7
H15 -84.4 256.9 28.3
H16 -33.1 17.4 186.0
H17 172.5 215.3 711.8

Positions:
C1 2.451 1.469 1.723
C2 1.810 0.694 1.113
C3 1.504 0.443 -0.238
C4 0.053 0.905 -0.577
C5 -0.938 0.149 -1.021
C6 -1.880 -0.887 -1.471
C7 -2.854 -1.606 -0.429
F8 -2.649 -2.925 -0.588
F9 -4.121 -1.417 -0.649
H10 2.748 1.510 2.603
H11 3.248 2.034 1.107
H12 1.208 0.038 2.114
H13 2.045 1.048 -0.785
H14 1.537 -0.693 -0.644
H15 -0.080 1.832 -0.169
H16 -1.909 -1.055 -2.605
H17 -2.417 -1.411 0.383

CO/C=C\SC

Energy above the relaxed shape: 44.8 kJ/mol

Forces:
C1 104.5 -56.0 69.0
O2 -73.6 -269.3 -4.1
C3 39.0 257.1 8.3
C4 49.1 -86.6 0.3
S5 89.6 -38.7 110.3
C6 -223.3 38.1 -80.1
H7 0.7 19.9 5.7
H8 3.0 73.4 -223.4
H9 -136.6 65.9 103.1
H10 -1.8 -5.3 -10.9
H11 -29.4 20.0 -21.8
H12 -2.2 21.3 90.5
H13 137.5 -46.7 -40.1
H14 43.6 7.0 -7.0

Positions:
C1 -0.818 -2.787 0.288
O2 -0.916 -1.351 0.091
C3 0.098 -0.732 0.673
C4 0.295 0.572 0.351
S5 -0.535 1.412 -0.992
C6 0.511 2.886 -0.961
H7 -1.697 -3.250 -0.155
H8 -0.779 -3.080 1.437
H9 0.115 -3.196 -0.265
H10 0.637 -1.216 1.481
H11 1.114 1.068 0.866
H12 0.390 3.436 -0.060
H13 1.520 2.728 -1.178
H14 0.030 3.498 -1.730

COC(=O)NC(=S)NN

Energy above the relaxed shape: 32.5 kJ/mol

Forces:
C1 -46.5 30.9 92.8
O2 75.8 12.7 -16.7
C3 -208.7 -3.4 109.0
O4 88.7 -12.1 -63.8
N5 296.8 -86.6 -63.6
C6 -221.8 7.3 -71.0
S7 38.1 11.4 31.0
N8 -62.3 102.9 96.4
N9 329.7 69.4 121.2
H10 10.9 -17.1 -29.5
H11 -5.9 -40.9 1.7
H12 7.8 28.8 -66.0
H13 -25.8 14.7 3.3
H14 -49.1 2.7 -15.3
H15 -180.3 -227.7 50.8
H16 -47.1 107.1 -180.7

Positions:
C1 3.153 -0.689 0.035
O2 1.882 -0.891 -0.629
C3 0.885 -0.218 -0.100
O4 0.887 0.453 0.919
N5 -0.303 -0.497 -0.784
C6 -1.539 -0.053 -0.538
S7 -2.795 -0.519 -1.565
N8 -1.697 0.738 0.501
N9 -2.954 1.322 0.850
H10 3.876 -1.281 -0.492
H11 3.412 0.378 0.015
H12 3.068 -1.036 1.086
H13 -0.200 -1.124 -1.570
H14 -0.880 0.968 1.069
H15 -3.567 0.603 0.992
H16 -3.297 1.810 0.085

C[S@@](=O)[C@H]1O[C@H]1c1ccc(C#N)cc1

Energy above the relaxed shape: 70.5 kJ/mol

Forces:
C1 60.3 129.4 -299.3
S2 179.3 64.0 -44.2
O3 -67.8 -93.2 31.8
C4 -36.4 -130.7 226.9
O5 61.5 122.9 19.2
C6 -113.2 -97.1 -197.0
C7 -47.2 128.8 421.7
C8 -163.8 -138.3 -216.5
C9 152.1 91.8 3.4
C10 -78.4 -20.7 306.3
C11 13.3 -74.0 -540.5
N12 -10.5 41.2 319.9
C13 134.0 109.9 10.8
C14 202.8 10.9 -299.5
H15 -72.9 -31.9 206.5
H16 -12.7 -12.4 3.7
H17 -24.2 -75.6 45.9
H18 10.6 43.0 -85.8
H19 33.0 29.8 2.2
H20 17.3 6.2 38.9
H21 -126.0 -75.7 -60.3
H22 -97.4 -40.1 81.2
H23 -13.7 11.8 24.9

Positions:
C1 2.463 -0.663 2.823
S2 1.186 -1.125 1.585
O3 0.724 -2.454 1.967
C4 -0.007 0.034 2.181
O5 0.168 1.384 1.910
C6 -0.907 0.738 1.303
C7 -0.828 0.496 -0.219
C8 -1.853 -0.160 -0.791
C9 -1.840 -0.358 -2.166
C10 -0.782 0.170 -2.965
C11 -0.755 -0.019 -4.325
N12 -0.722 -0.174 -5.507
C13 0.226 0.852 -2.310
C14 0.170 1.062 -0.903
H15 2.091 -0.905 3.752
H16 3.361 -1.227 2.580
H17 2.685 0.419 2.648
H18 -0.312 -0.263 3.221
H19 -1.918 0.925 1.673
H20 -2.707 -0.565 -0.267
H21 -2.574 -0.913 -2.649
H22 1.081 1.258 -2.920
H23 0.997 1.575 -0.443

N#Cc1ccc([C@@H](C=O)/C=C\[N+](=O)[O-])cc1

Energy above the relaxed shape: 689.6 kJ/mol

Forces:
N1 -107.1 -554.7 953.3
C2 402.8 2099.2 -3589.3
C3 -265.4 -1389.3 2365.6
C4 14.9 -0.8 230.3
C5 10.8 38.9 -28.2
C6 -1.5 -11.1 23.7
C7 -2.5 4.6 -0.1
C8 -2.6 -1.9 -0.8
O9 1.2 2.8 0.1
C10 5.2 -2.1 1.1
C11 -4.6 3.9 -1.4
N12 3.0 0.7 1.7
O13 -1.6 -0.3 -0.8
O14 -0.9 -0.5 -1.0
C15 -1.7 0.6 -45.9
C16 -54.3 -191.8 102.6
H17 -1.0 -1.9 -10.0
H18 0.5 0.6 2.6
H19 0.3 -0.7 -1.4
H20 1.1 -1.3 0.5
H21 -0.9 -1.5 -0.8
H22 0.9 -2.5 0.2
H23 -0.1 -0.4 -0.2
H24 3.2 9.8 -1.8

Positions:
N1 0.052 2.882 -4.651
C2 -0.093 2.128 -3.355
C3 -0.197 1.581 -2.422
C4 0.088 2.211 -1.210
C5 -0.047 1.509 -0.020
C6 -0.464 0.180 -0.030
C7 -0.618 -0.597 1.267
C8 -2.053 -1.095 1.332
O9 -2.376 -2.255 1.273
C10 0.344 -1.743 1.335
C11 1.601 -1.769 1.773
N12 2.315 -0.625 2.310
O13 3.433 -0.854 2.750
O14 1.781 0.479 2.297
C15 -0.753 -0.442 -1.246
C16 -0.619 0.249 -2.440
H17 0.414 3.240 -1.206
H18 0.189 1.990 0.918
H19 -0.465 0.094 2.094
H20 -2.808 -0.294 1.406
H21 -0.042 -2.691 0.981
H22 2.216 -2.652 1.787
H23 -1.088 -1.471 -1.261
H24 -0.843 -0.229 -3.382

C=C(C)C1=CCC[C@@H]1CCO

Energy above the relaxed shape: 568.3 kJ/mol

Forces:
C1 -84.2 481.1 -1204.0
C2 27.1 -231.3 797.9
C3 115.6 28.2 -239.1
C4 -231.2 -35.4 349.7
C5 179.9 22.6 -418.2
C6 -131.2 1319.3 -241.9
C7 615.1 -912.9 -486.5
C8 191.1 -433.7 398.9
C9 406.3 -164.2 391.7
C10 269.8 -456.7 -104.7
O11 -351.2 240.3 -651.9
H12 228.8 -65.0 257.5
H13 -114.1 -174.4 209.7
H14 -32.4 -68.5 103.2
H15 -100.9 37.0 46.9
H16 15.5 -12.6 29.5
H17 -12.2 -4.6 29.2
H18 200.2 -1072.7 14.1
H19 -149.1 -8.1 334.6
H20 13.3 54.5 39.5
H21 -532.9 686.5 197.0
H22 -166.7 401.5 -256.3
H23 -36.4 77.9 -4.0
H24 -120.6 79.1 -73.6
H25 -453.5 -87.9 145.9
H26 -18.9 181.7 74.5
H27 273.0 118.6 260.3

Positions:
C1 1.627 1.546 -0.979
C2 1.544 1.211 0.200
C3 2.612 1.533 1.251
C4 0.449 0.383 0.691
C5 0.221 -0.024 2.061
C6 -1.005 -0.917 2.210
C7 -1.852 -0.333 1.054
C8 -0.804 0.056 -0.142
C9 -0.430 -1.101 -1.082
C10 -1.295 -1.415 -2.156
O11 -1.263 -0.331 -2.892
H12 0.700 1.502 -1.830
H13 2.395 2.263 -1.565
H14 3.157 0.632 1.464
H15 3.462 2.056 0.735
H16 2.209 2.093 2.080
H17 1.017 0.087 2.782
H18 -0.788 -1.786 2.209
H19 -1.478 -0.463 2.978
H20 -2.444 -1.175 0.603
H21 -2.454 0.360 1.135
H22 -1.111 0.822 -0.662
H23 0.584 -0.978 -1.505
H24 -0.108 -1.986 -0.412
H25 -2.183 -1.658 -1.804
H26 -0.964 -2.424 -2.704
H27 -1.990 -0.516 -3.673